## Computed bond dissociation enthalpies (gas phase, 298.15 K, ±0.02 eV)

### CN(C)c1cccc(C=CCC=O)c1

| bond | radicals formed | bond dissociation enthalpy (eV) |
| --- | --- | --- |
| C-N | [CH3] (methyl radical) + C[N]c1cccc(C=CCC=O)c1 | 3.048 |
| C-N | C[N]C + O=CCC=Cc1c[c]ccc1 | 4.097 |
| C-C | CN(C)c1c[c]ccc1 + [CH]=CCC=O | 5.047 |
| C-C | [CH]=Cc1cccc(N(C)C)c1 + [CH2]C=O | 4.054 |
| C-C | [CH2]C=Cc1cccc(N(C)C)c1 + [CH]=O (formyl radical) | 2.787 |
| C-H | [CH2]N(C)c1cccc(C=CCC=O)c1 + [H] (hydrogen atom) | 3.912 |
| C-H | CN(C)c1[c]ccc(C=CCC=O)c1 + [H] (hydrogen atom) | 4.832 |
| C-H | CN(C)c1c[c]cc(C=CCC=O)c1 + [H] (hydrogen atom) | 4.874 |
| C-H | CN(C)c1cc[c]c(C=CCC=O)c1 + [H] (hydrogen atom) | 4.952 |
| C-H | CN(C)c1cccc([C]=CCC=O)c1 + [H] (hydrogen atom) | 4.523 |
| C-H | CN(C)c1cccc(C=[C]CC=O)c1 + [H] (hydrogen atom) | 4.703 |
| C-H | CN(C)c1cccc(C=C[CH]C=O)c1 + [H] (hydrogen atom) | 3.270 |
| C-H | CN(C)c1cccc(C=CC[C]=O)c1 + [H] (hydrogen atom) | 3.850 |
| C-H | CN(C)c1[c]c(C=CCC=O)ccc1 + [H] (hydrogen atom) | 4.804 |

### CCCC=CC(=O)CC(C)C

| bond | radicals formed | bond dissociation enthalpy (eV) |
| --- | --- | --- |
| C-C | [CH3] (methyl radical) + [CH2]CC=CC(=O)CC(C)C | 3.901 |
| C-C | [CH2]C (ethyl radical) + [CH2]C=CC(=O)CC(C)C | 3.107 |
| C-C | [CH2]CC + [CH]=CC(=O)CC(C)C | 4.387 |
| C-C | [CH]=CCCC + CC(C)C[C]=O | 4.189 |
| C-C | CCCC=C[C]=O + [CH2]C(C)C | 3.616 |
| C-C | [CH2]C(=O)C=CCCC + C[CH]C (isopropyl radical) | 3.565 |
| C-C | C[CH]CC(=O)C=CCCC + [CH3] (methyl radical) | 3.834 |
| C-H | [CH2]CCC=CC(=O)CC(C)C + [H] (hydrogen atom) | 4.398 |
| C-H | C[CH]CC=CC(=O)CC(C)C + [H] (hydrogen atom) | 4.294 |
| C-H | CC[CH]C=CC(=O)CC(C)C + [H] (hydrogen atom) | 3.578 |
| C-H | CCC[C]=CC(=O)CC(C)C + [H] (hydrogen atom) | 4.642 |
| C-H | CCCC=[C]C(=O)CC(C)C + [H] (hydrogen atom) | 4.754 |
| C-H | CCCC=CC(=O)[CH]C(C)C + [H] (hydrogen atom) | 3.977 |
| C-H | CCCC=CC(=O)C[C](C)C + [H] (hydrogen atom) | 4.200 |
| C-H | [CH2]C(C)CC(=O)C=CCCC + [H] (hydrogen atom) | 4.419 |

### CP(C)c1cnc(CO)cn1

| bond | radicals formed | bond dissociation enthalpy (eV) |
| --- | --- | --- |
| C-P | [CH3] (methyl radical) + C[P]c1cnc(CO)cn1 | 3.083 |
| C-P | C[P]C + OCc1cn[c]cn1 | 3.570 |
| C-C | CP(C)c1cn[c]cn1 + [CH2]O | 4.211 |
| C-O | [CH2]c1cnc(P(C)C)cn1 + [OH] (hydroxyl radical) | 3.607 |
| C-H | [CH2]P(C)c1cnc(CO)cn1 + [H] (hydrogen atom) | 4.279 |
| C-H | CP(C)c1[c]nc(CO)cn1 + [H] (hydrogen atom) | 4.680 |
| C-H | CP(C)c1cnc([CH]O)cn1 + [H] (hydrogen atom) | 3.389 |
| O-H | CP(C)c1cnc(C[O])cn1 + [H] (hydrogen atom) | 4.621 |
| C-H | CP(C)c1cnc(CO)[c]n1 + [H] (hydrogen atom) | 4.612 |

### O=CCC(O)Oc1ccccc1

| bond | radicals formed | bond dissociation enthalpy (eV) |
| --- | --- | --- |
| C-C | [CH]=O (formyl radical) + [CH2]C(O)Oc1ccccc1 | 3.702 |
| C-C | [CH2]C=O + O[CH]Oc1ccccc1 | 3.610 |
| C-O | O=CC[CH]Oc1ccccc1 + [OH] (hydroxyl radical) | 4.337 |
| C-O | O=CC[CH]O + [O]c1ccccc1 (phenoxy radical) | 3.022 |
| C-O | [O]C(O)CC=O + [c]1ccccc1 (phenyl radical) | 4.435 |
| C-H | O=[C]CC(O)Oc1ccccc1 + [H] (hydrogen atom) | 3.903 |
| C-H | O=C[CH]C(O)Oc1ccccc1 + [H] (hydrogen atom) | 4.096 |
| C-H | O=CC[C](O)Oc1ccccc1 + [H] (hydrogen atom) | 4.199 |
| O-H | [O]C(CC=O)Oc1ccccc1 + [H] (hydrogen atom) | 4.684 |
| C-H | O=CCC(O)Oc1[c]cccc1 + [H] (hydrogen atom) | 4.912 |
| C-H | O=CCC(O)Oc1c[c]ccc1 + [H] (hydrogen atom) | 4.876 |
| C-H | O=CCC(O)Oc1cc[c]cc1 + [H] (hydrogen atom) | 4.925 |